# Electron affinities of radicals, calculated (gas phase, 298.15 K, machine-learned potential, ±0.5 kcal/mol)

| radical | anion | electron affinity (kcal/mol) |
| --- | --- | --- |
| CS(=O)(=O)CC(=O)OCC[NH] | CS(=O)(=O)CC(=O)OCC[NH-] | 31.3 |
| CS(=O)(=O)[CH]OC(=O)CBr | CS(=O)(=O)[CH-]OC(=O)CBr | 55.5 |
| CS(=O)(=O)[CH]OC(=O)CC(F)F | CS(=O)(=O)[CH-]OC(=O)CC(F)F | 56.6 |
| CS(=O)(=O)[CH]OC(=O)CC=O | CS(=O)(=O)[CH-]OC(=O)CC=O | 57.5 |
| [CH2]S(=O)(=O)CC(=O)OCc1ccccc1 | [CH2-]S(=O)(=O)CC(=O)OCc1ccccc1 | 59.6 |
| [CH2]S(=O)(=O)CC(=O)OCO | [CH2-]S(=O)(=O)CC(=O)OCO | 60.4 |
| [CH2]S(=O)(=O)CC(=O)OCCN | [CH2-]S(=O)(=O)CC(=O)OCCN | 60.8 |
| [CH2]S(=O)(=O)COC(=O)CBr | [CH2-]S(=O)(=O)COC(=O)CBr | 62.2 |
| CS(=O)(=O)[CH]OC(=O)CC(=O)O | CS(=O)(=O)[CH-]OC(=O)CC(=O)O | 62.3 |
| [CH2]S(=O)(=O)COC(=O)CC(F)F | [CH2-]S(=O)(=O)COC(=O)CC(F)F | 62.9 |
| [CH2]S(=O)(=O)COC(=O)CC=O | [CH2-]S(=O)(=O)COC(=O)CC=O | 63.2 |
| [CH2]S(=O)(=O)CC(=O)OCCO | [CH2-]S(=O)(=O)CC(=O)OCCO | 63.9 |
| CS(=O)(=O)COC(=O)[CH]Br | CS(=O)(=O)COC(=O)[CH-]Br | 64.8 |
| CS(=O)(=O)CC(=O)OCC[O] | CS(=O)(=O)CC(=O)OCC[O-] | 65.5 |
| [CH2]S(=O)(=O)COC(=O)CC(=O)O | [CH2-]S(=O)(=O)COC(=O)CC(=O)O | 71.2 |
| CS(=O)(=O)[CH]C(=O)OCc1ccccc1 | CS(=O)(=O)[CH-]C(=O)OCc1ccccc1 | 75.2 |
| CS(=O)(=O)COC(=O)[CH]C(F)F | CS(=O)(=O)COC(=O)[CH-]C(F)F | 76.6 |
| CS(=O)(=O)[CH]C(=O)OCCN | CS(=O)(=O)[CH-]C(=O)OCCN | 76.7 |
| CS(=O)(=O)[CH]C(=O)OCO | CS(=O)(=O)[CH-]C(=O)OCO | 79.1 |
| CS(=O)(=O)[CH]C(=O)OCCO | CS(=O)(=O)[CH-]C(=O)OCCO | 79.5 |
| CS(=O)(=O)COC(=O)[CH]C(=O)O | CS(=O)(=O)COC(=O)[CH-]C(=O)O | 81.1 |
| CS(=O)(=O)COC(=O)[CH]C=O | CS(=O)(=O)COC(=O)[CH-]C=O | 82.2 |
| CS(=O)(=O)COC(=O)CC([O])=O | CS(=O)(=O)COC(=O)CC(=O)[O-] | 102.1 |